Electron affinities of radicals, calculated (gas phase, 298.15 K, ±0.6 kcal/mol)

radical	anion	electron affinity (kcal/mol)
O=S(=O)(Nc1ncsn1)[C]1CCCC1	O=S(=O)(Nc1ncsn1)[C-]1CCCC1	46.9
O=S(=O)([N]c1ncsn1)C1CCCC1	O=S(=O)([N-]c1ncsn1)C1CCCC1	82.4